A distorted molecule, calculated positions (Å), relaxed positions (Å), forces (eV/Å, ±0.009) and work on the way back, half of force times distance (eV). Atoms in the order of the SMILES, hydrogens last

**O[C@@H](/C=C\OC(F)(F)F)c1ccco1**

O1: at (-0.48, 0.09, 2.67); relaxed (-0.49, 0.10, 2.63); force (-0.83, 0.96, -0.84); work (0.03)
C2: at (-0.33, -0.11, 1.26); relaxed (-0.33, -0.12, 1.24); force (-0.85, -1.11, 0.06); work (0.00)
C3: at (-1.13, 0.91, 0.57); relaxed (-1.13, 0.93, 0.54); force (-1.25, 0.10, -1.95); work (0.03)
C4: at (-1.78, 0.75, -0.62); relaxed (-1.77, 0.75, -0.60); force (1.62, -0.78, 2.33); work (0.03)
O5: at (-1.71, -0.47, -1.28); relaxed (-1.70, -0.47, -1.25); force (1.23, 0.29, 1.48); work (0.03)
C6: at (-2.54, -0.64, -2.28); relaxed (-2.56, -0.64, -2.27); force (-1.69, 0.73, -0.21); work (0.02)
F7: at (-3.82, -0.52, -1.90); relaxed (-3.83, -0.52, -1.89); force (-0.36, 0.04, 0.28); work (0.00)
F8: at (-2.38, 0.26, -3.23); relaxed (-2.36, 0.25, -3.25); force (0.38, 0.37, -0.66); work (0.01)
F9: at (-2.39, -1.83, -2.76); relaxed (-2.37, -1.85, -2.76); force (0.46, -1.33, -0.72); work (0.02)
C10: at (1.07, -0.03, 0.83); relaxed (1.11, -0.06, 0.84); force (2.50, -1.07, 0.76); work (0.07)
C11: at (1.83, 0.66, -0.05); relaxed (1.83, 0.66, -0.06); force (-1.18, 0.31, -0.16); work (0.00)
C12: at (3.17, 0.21, 0.08); relaxed (3.18, 0.21, 0.07); force (1.42, 1.60, -1.98); work (0.02)
C13: at (3.19, -0.71, 1.00); relaxed (3.18, -0.74, 1.03); force (-0.44, -2.40, 2.70); work (0.08)
O14: at (1.92, -0.93, 1.53); relaxed (1.92, -0.93, 1.51); force (0.06, 1.09, -1.14); work (0.01)
H15: at (0.11, -0.48, 3.12); relaxed (0.12, -0.48, 3.09); force (0.87, -0.81, 0.50); work (0.00)
H16: at (-0.71, -1.13, 0.99); relaxed (-0.72, -1.11, 0.97); force (0.19, 0.58, 0.17); work (0.00)
H17: at (-1.16, 1.89, 1.02); relaxed (-1.17, 1.90, 1.01); force (-0.13, 0.14, 0.05); work (0.00)
H18: at (-2.35, 1.49, -1.08); relaxed (-2.35, 1.52, -1.10); force (-0.66, 0.94, -0.61); work (0.02)
H19: at (1.45, 1.39, -0.74); relaxed (1.44, 1.40, -0.73); force (0.07, 0.10, -0.02); work (0.00)
H20: at (4.06, 0.56, -0.47); relaxed (4.04, 0.56, -0.49); force (-0.91, -0.25, 0.44); work (0.00)
H21: at (3.96, -1.33, 1.47); relaxed (3.95, -1.35, 1.47); force (-0.49, 0.50, -0.47); work (0.00)

Sum of the work: 0.37 eV. Energy above the relaxed shape: 0.36 eV